**Enthalpies of isomers, computed (isolated molecules, 298.15 K)**

**C15H14FN3O4S (±0.015 eV)**

isomer,relative enthalpy (eV)
C#Cc1cc(COC)c(/C=N\O)c2nc(NO)c(O)c(SCF)c12,0.077
C#Cc1cc(COC)c(/C=N/O)c2nc(NO)c(O)c(SCF)c12,0.000

**C5H8BNO2 (±0.008 eV)**

isomer,relative enthalpy (eV)
C#CC/C=N\CB(O)O,0.099
C#CC/C=N/CB(O)O,0.000

**C7H10O4 (±0.02 eV)**

isomer,relative enthalpy (eV)
C#CCCOCOCC(=O)O,2.863
C#CC[C@@](O)(OC)C(=O)OC,2.843
C=C[C@@H](O)O/C=C\OC(C)=O,2.117
O=CCOC(=O)[C@@H](O)C1CC1,1.949
O=C(O)CC/C(O)=C/[C@@H]1CO1,1.720
COC/C=C/C(=O)CC(=O)O,1.452
C=C[C@@H](O)C(=O)OCC(C)=O,1.403
C=C(C)CC(=O)OC(=O)CO,1.027
C=C(C)CC(=O)[C@@H](O)C(=O)O,0.817
CC/C=C/C(=O)OCC(=O)O,0.521
CC(C)C(=O)CC(=O)C(=O)O,0.472
C/C(=C/CC(=O)O)CC(=O)O,0.000

**C9H12O2 (±0.009 eV)**

isomer,relative enthalpy (eV)
C=CC/C=C\C(=O)C[C@@H]1CO1,0.086
C=CC/C=C/C(=O)C[C@@H]1CO1,0.000